Distorted molecules: calculated positions (Å) and forces (eV/Å, ±0.009); atoms in the order of the SMILES, hydrogens last

C=C(/C=C\OC(F)(F)F)CN:

Energy above the relaxed shape: 2.213 eV

atom x y z Fx Fy Fz
C1 -1.747 2.067 -0.782 0.207 -4.920 -5.934
C2 -0.928 1.019 -0.437 -1.906 7.836 5.745
C3 -0.557 -0.045 -1.155 -1.628 -0.535 -3.899
C4 0.084 -1.116 -0.909 3.113 -4.770 0.643
O5 0.795 -1.328 0.263 -0.354 0.760 0.715
C6 1.143 -2.570 0.569 -1.227 -1.609 0.654
F7 1.725 -2.550 1.754 0.386 0.001 -0.500
F8 1.915 -3.124 -0.360 0.366 0.075 0.218
F9 0.076 -3.446 0.700 0.771 1.183 -0.345
C10 -0.417 1.373 0.990 4.680 -10.529 -2.281
N11 1.061 1.495 1.035 -0.884 4.393 -0.115
H12 -2.184 1.952 -1.848 0.455 0.434 1.570
H13 -2.014 2.939 -0.357 -0.405 2.351 2.167
H14 -0.959 -0.084 -2.154 -0.219 0.129 -0.364
H15 0.272 -1.983 -1.570 -0.593 1.056 -0.073
H16 -0.809 2.086 1.493 -2.935 4.994 2.610
H17 -0.586 0.353 1.637 0.052 2.390 -1.165
H18 1.325 2.353 0.466 -0.268 -1.543 0.999
H19 1.636 0.767 0.744 0.388 -1.695 -0.647

O/N=C(/CC1CCC1)Oc1ccccc1:

Energy above the relaxed shape: 0.409 eV

atom x y z Fx Fy Fz
O1 1.518 -0.493 2.795 0.522 1.087 0.609
N2 0.572 0.520 2.509 -1.254 -1.353 -1.127
C3 -0.346 0.046 1.711 0.635 0.941 0.965
C4 -1.512 0.902 1.360 0.590 0.726 -1.473
C5 -1.500 1.211 -0.170 0.551 -0.078 0.261
C6 -0.482 2.273 -0.713 2.103 -1.724 -0.219
C7 -1.562 2.807 -1.664 0.258 -0.186 1.191
C8 -2.590 2.122 -0.724 -0.670 1.057 -0.288
O9 -0.416 -1.212 1.202 -0.697 0.135 0.674
C10 0.567 -1.734 0.432 1.442 0.798 -0.257
C11 1.586 -0.960 -0.107 0.088 1.419 -0.185
C12 2.538 -1.485 -0.964 -0.986 -1.929 0.632
C13 2.506 -2.874 -1.207 -0.869 0.327 0.394
C14 1.502 -3.679 -0.623 0.647 1.290 -0.334
C15 0.553 -3.074 0.195 -0.750 -1.629 0.243
H16 2.087 0.022 3.399 -0.202 -0.734 -0.435
H17 -1.455 1.847 1.914 -0.110 -0.335 -0.049
H18 -2.438 0.390 1.549 -0.362 -0.304 0.442
H19 -1.427 0.266 -0.753 -0.057 0.589 0.371
H20 -0.168 2.952 0.071 -0.325 0.369 0.166
H21 0.515 1.854 -1.116 -1.588 0.613 0.237
H22 -1.582 3.876 -1.764 -0.250 0.403 -0.121
H23 -1.512 2.347 -2.622 0.018 -0.387 -0.761
H24 -3.480 1.720 -1.189 -0.138 -0.374 -0.042
H25 -2.927 2.866 0.011 0.156 -0.303 0.056
H26 1.640 0.111 0.105 -0.193 -0.377 0.046
H27 3.278 -0.867 -1.397 0.592 0.469 -0.318
H28 3.213 -3.295 -1.874 0.534 -0.429 -0.417
H29 1.439 -4.731 -0.827 0.105 -0.215 -0.005
H30 -0.221 -3.669 0.684 0.209 0.136 -0.253